## Geometry and vibrations, calculated (gas phase, Å, at the energy minimum)

### CCN(CS[C@H]1C[C@H]2CO[C@H](N)S[C@H]2C1)c1ncc[nH]1, C13H22N4OS2

42
CCN(CS[C@H]1C[C@H]2CO[C@H](N)S[C@H]2C1)c1ncc[nH]1
H -0.025 0.494 0.936
H -2.260 1.268 1.267
H 2.420 -0.282 -1.137
N 1.589 -1.661 1.031
H 1.587 -1.520 3.086
C 4.210 0.622 1.305
H 0.608 -3.286 0.261
N 2.957 -0.185 -0.291
C 2.628 -0.756 0.900
C -3.082 2.526 -2.378
C -2.138 -0.538 -1.458
S -4.207 1.386 -1.501
C -1.968 1.259 0.215
H -1.786 -0.019 -2.353
H -3.303 4.396 -3.110
C 3.972 0.721 -0.031
N -3.842 3.716 -2.591
H -2.811 2.115 -3.348
C -0.612 0.551 0.022
H -3.589 -0.188 0.083
H 2.433 -4.189 1.842
N 3.370 -0.311 1.888
H 4.942 1.150 1.888
H -4.151 4.123 -1.719
S 0.384 -1.640 -1.459
H 2.387 -3.829 3.566
C 1.253 -2.488 -0.101
C 1.483 -2.303 2.340
H -2.806 3.251 0.041
H -2.683 -1.428 -1.766
H -1.253 -1.512 0.252
H 3.521 -2.966 2.522
O -1.842 2.686 -1.709
H -1.038 3.206 0.070
H 4.419 1.313 -0.807
H 0.474 -2.711 2.412
C 2.521 -3.390 2.578
C -0.950 -0.830 -0.546
H -0.028 1.092 -0.725
C -1.928 2.692 -0.290
C -2.982 0.408 -0.602
H 2.125 -2.943 -0.583

Frequencies (harmonic, cm-1): 17, 21, 33, 57, 73, 86, 104, 116, 122, 141, 178, 205, 225, 237, 270, 296, 326, 342, 354, 363, 377, 388, 404, 434, 461, 483, 518, 554, 563, 573, 619, 645, 687, 699, 722, 744, 749, 754, 790, 798, 823, 862, 864, 896, 902, 927, 935, 938, 950, 954, 979, 1018, 1019, 1053, 1053, 1094, 1097, 1101, 1108, 1115, 1127, 1131, 1165, 1177, 1181, 1186, 1217, 1232, 1246, 1266, 1268, 1282, 1288, 1303, 1319, 1328, 1337, 1338, 1351, 1352, 1360, 1366, 1392, 1400, 1403, 1415, 1424, 1471, 1484, 1488, 1498, 1499, 1503, 1507, 1513, 1557, 1619, 1650, 3002, 3032, 3033, 3038, 3046, 3049, 3051, 3054, 3068, 3100, 3102, 3102, 3107, 3120, 3126, 3128, 3138, 3260, 3290, 3513, 3593, 3611
Zero-point energy: 223.6 kcal/mol
Entropy at 298.15 K (vibrations below 60 cm^-1 counted as 60): 607.6 J/(mol K)
Rotational constants (GHz): 0.579, 0.145, 0.132

### CCN(CS[C@H]1C[C@H]2CO[C@H](N)S[C@@H]2C1)c1ncc[nH]1, C13H22N4OS2

42
CCN(CS[C@H]1C[C@H]2CO[C@H](N)S[C@@H]2C1)c1ncc[nH]1
C -0.415 0.680 1.711
H 1.412 -1.761 0.994
N 1.409 -0.714 -0.787
H -0.304 1.291 -0.926
C 1.061 2.186 0.525
C 0.949 1.348 1.829
C 2.200 -3.071 -0.537
C -0.273 -1.126 -3.812
C 0.408 0.016 -4.096
H 2.987 -0.304 0.450
H -1.435 2.557 1.614
C -2.592 1.103 0.570
N -3.635 -0.690 3.546
C 1.256 -1.977 -0.065
H -2.433 0.221 -0.065
H 1.242 3.227 0.791
H -3.827 0.108 4.137
H -3.215 1.811 0.027
H -0.582 3.014 -0.673
C -1.258 1.698 0.958
O -3.336 0.743 1.730
N 1.175 0.276 -2.971
H -2.575 -1.156 1.830
C 0.888 -0.702 -2.069
H 1.673 1.125 -2.753
C -0.314 2.082 -0.177
H 0.224 -2.295 -0.195
S -1.173 0.163 3.261
H -4.514 -1.012 3.163
H 3.243 -2.777 -0.411
H 2.020 -3.292 -1.588
H 2.037 -3.981 0.038
H -0.321 -0.204 1.074
H 0.967 2.013 2.693
H -0.956 -1.665 -4.443
C -2.765 -0.303 2.490
H 3.417 -0.178 -1.257
S 2.496 1.832 -0.532
C 2.624 0.015 -0.524
H 0.442 0.646 -4.965
H 1.759 0.632 1.954
N 0.032 -1.579 -2.540

Frequencies (harmonic, cm-1): 19, 31, 44, 65, 82, 99, 101, 108, 148, 175, 202, 215, 249, 252, 278, 287, 293, 308, 326, 338, 363, 379, 408, 439, 443, 476, 512, 540, 562, 572, 614, 626, 642, 698, 706, 713, 744, 749, 796, 802, 831, 864, 891, 910, 925, 927, 943, 953, 957, 981, 985, 1029, 1055, 1065, 1074, 1094, 1098, 1109, 1125, 1132, 1134, 1154, 1158, 1164, 1182, 1199, 1235, 1246, 1248, 1260, 1270, 1283, 1296, 1306, 1316, 1330, 1335, 1340, 1347, 1356, 1363, 1388, 1395, 1402, 1402, 1416, 1420, 1472, 1486, 1492, 1499, 1502, 1506, 1510, 1512, 1558, 1620, 1664, 2982, 2994, 3018, 3030, 3039, 3048, 3050, 3057, 3066, 3070, 3107, 3108, 3109, 3115, 3121, 3124, 3136, 3261, 3290, 3509, 3592, 3596
Zero-point energy: 223.8 kcal/mol
Entropy at 298.15 K (vibrations below 60 cm^-1 counted as 60): 601.8 J/(mol K)
Rotational constants (GHz): 0.421, 0.197, 0.183

### CCN(Cc1coc(CCS(N)(=O)=O)c1)c1nnn[nH]1, C10H16N6O3S

36
CCN(Cc1coc(CCS(N)(=O)=O)c1)c1nnn[nH]1
O 0.796 -2.633 -0.558
H -3.622 2.209 -2.050
H 0.148 -0.646 1.953
H -0.947 -2.728 -1.672
H 2.543 1.470 0.576
C -0.967 -1.464 0.166
C -3.842 2.397 -1.001
N -1.442 2.238 1.169
H -3.912 1.314 0.865
H -3.181 3.180 -0.636
H 4.237 1.441 0.563
H 2.835 -3.115 1.261
C 3.570 -1.706 -0.145
C -2.313 -0.829 0.223
C -0.498 -2.297 -0.796
C 0.131 -1.269 1.074
C -3.686 1.127 -0.190
N -0.083 1.364 -0.257
S 3.391 -0.067 -0.807
C 2.598 -2.090 0.969
H 0.402 0.774 -0.926
H -4.865 2.761 -0.920
H 3.456 -2.351 -1.016
H -3.023 -1.412 -0.362
O 4.566 0.186 -1.576
H -4.380 0.369 -0.551
H 2.763 -1.454 1.837
C 1.172 -1.979 0.577
O 2.094 0.021 -1.420
N 0.629 2.212 0.496
H 4.600 -1.768 0.202
C -1.347 1.362 0.184
N -2.344 0.544 -0.335
N 3.387 0.900 0.505
H -2.668 -0.812 1.261
N -0.199 2.747 1.335

Frequencies (harmonic, cm-1): 37, 47, 70, 81, 101, 110, 115, 137, 140, 160, 189, 194, 227, 254, 268, 276, 296, 337, 360, 366, 376, 458, 464, 477, 502, 533, 560, 610, 635, 660, 689, 701, 716, 721, 752, 769, 798, 804, 822, 840, 895, 918, 943, 951, 974, 987, 1010, 1023, 1035, 1042, 1075, 1111, 1121, 1128, 1135, 1149, 1161, 1169, 1181, 1193, 1203, 1234, 1245, 1267, 1283, 1309, 1332, 1346, 1360, 1374, 1384, 1396, 1416, 1428, 1438, 1451, 1454, 1478, 1498, 1503, 1510, 1518, 1598, 1607, 1622, 1668, 2989, 3013, 3047, 3051, 3074, 3082, 3095, 3116, 3129, 3137, 3138, 3241, 3277, 3387, 3504, 3609
Zero-point energy: 179.6 kcal/mol
Entropy at 298.15 K (vibrations below 60 cm^-1 counted as 60): 580.4 J/(mol K)
Rotational constants (GHz): 0.566, 0.231, 0.190

### CCN(N)[C@H]1Nc2ncn(C)c21, C7H13N5

25
CCN(N)[C@H]1Nc2ncn(C)c21
C -0.864 -3.248 0.689
H -0.060 -3.716 0.122
H -0.762 -3.532 1.735
H -0.896 1.249 -2.788
N -0.180 2.087 -1.004
N 0.363 -1.144 1.118
C -1.216 1.925 -1.997
C 0.633 3.184 -0.875
C 0.244 0.284 1.142
H -2.116 1.529 -1.532
N 1.422 1.021 1.673
H -1.694 -1.310 1.076
H -0.931 -1.451 -0.514
H -1.446 2.897 -2.429
C 0.390 1.121 -0.186
H 1.386 -1.434 -0.592
H 2.229 0.413 1.760
N 1.571 3.077 0.056
N 1.547 -1.495 0.414
H -1.804 -3.645 0.311
H 1.773 -2.450 0.649
H -0.651 0.555 1.696
C -0.841 -1.739 0.547
H 0.517 4.032 -1.531
C 1.387 1.788 0.459

Frequencies (harmonic, cm-1): 66, 84, 92, 121, 140, 175, 240, 249, 261, 319, 338, 360, 404, 456, 566, 602, 608, 660, 709, 765, 806, 815, 840, 860, 882, 959, 995, 1041, 1066, 1083, 1115, 1125, 1153, 1158, 1178, 1193, 1245, 1249, 1308, 1315, 1345, 1357, 1369, 1383, 1397, 1416, 1429, 1456, 1493, 1495, 1502, 1503, 1518, 1526, 1556, 1652, 2929, 3047, 3048, 3068, 3107, 3122, 3123, 3131, 3144, 3232, 3396, 3509, 3585
Zero-point energy: 133.6 kcal/mol
Entropy at 298.15 K (vibrations below 60 cm^-1 counted as 60): 446.6 J/(mol K)
Rotational constants (GHz): 1.756, 0.637, 0.511

### CCN(N)CN(C)[C@](C#N)(NO)c1nn[nH]c1F, C8H15FN8O

33
CCN(N)CN(C)[C@](C#N)(NO)c1nn[nH]c1F
H 0.735 -3.533 -1.052
H 1.729 -2.675 0.812
H 0.150 -4.748 1.053
C -0.621 3.804 -0.109
H -1.543 -4.287 0.851
C 0.498 1.439 -0.368
N 0.953 -2.132 1.191
H -2.120 0.729 -0.761
N 1.916 1.180 -0.086
H -1.148 5.518 1.028
N 0.189 1.653 -2.990
N -0.164 4.025 2.039
H -0.551 -1.056 -1.491
H 1.971 1.114 0.928
N -0.733 4.605 0.964
H 1.136 -0.877 -0.954
H 3.242 2.061 -1.101
C 0.099 -0.940 -0.614
C -0.216 -3.319 -0.536
C 0.033 2.689 0.325
C -0.617 -4.504 0.321
O 2.640 2.366 -0.419
N -0.113 -2.090 0.245
N 0.295 2.875 1.651
H -2.084 -0.487 0.535
F -1.109 4.162 -1.273
H -1.911 1.219 0.941
H -0.771 -5.383 -0.303
N -0.225 0.281 0.109
H 0.619 -2.608 2.017
C -1.667 0.460 0.203
C 0.360 1.612 -1.847
H -0.970 -3.154 -1.306

Frequencies (harmonic, cm-1): 21, 36, 48, 55, 86, 108, 114, 115, 127, 166, 186, 217, 232, 240, 258, 276, 286, 303, 315, 355, 376, 404, 409, 442, 450, 477, 502, 525, 543, 546, 663, 685, 702, 704, 760, 816, 833, 913, 937, 946, 969, 992, 1006, 1052, 1058, 1063, 1087, 1105, 1132, 1155, 1183, 1194, 1239, 1241, 1246, 1254, 1288, 1313, 1324, 1337, 1381, 1383, 1386, 1394, 1417, 1440, 1462, 1482, 1493, 1499, 1503, 1509, 1517, 1519, 1538, 1667, 1688, 2278, 2927, 2966, 2985, 3046, 3057, 3078, 3109, 3124, 3128, 3154, 3394, 3478, 3573, 3661, 3829
Zero-point energy: 165.1 kcal/mol
Entropy at 298.15 K (vibrations below 60 cm^-1 counted as 60): 587.2 J/(mol K)
Rotational constants (GHz): 0.775, 0.238, 0.230

### CCN(N)CNc1ccc(C#N)c(O)c1B(O)OC(=O)OC, C12H17BN4O5

39
CCN(N)CNc1ccc(C#N)c(O)c1B(O)OC(=O)OC
H 2.052 1.941 -3.334
O 3.525 -2.039 -2.309
C -1.539 2.932 -1.175
C -0.623 0.729 -0.804
C -1.592 1.712 -0.540
N -0.744 -0.506 -0.222
H 4.283 -3.887 -0.603
H -1.691 -1.881 0.950
N -0.483 5.549 -3.231
H -3.145 0.528 4.908
C 2.586 -2.141 -1.554
O 1.635 -1.227 -1.357
C -2.280 0.605 4.251
H -2.688 -0.491 0.507
C -1.686 -0.791 0.814
C 0.450 1.007 -1.705
C 3.301 -4.245 -0.897
N -0.160 -0.653 2.559
N -1.384 -0.112 2.068
H 2.952 -5.014 -0.220
C -0.523 3.233 -2.080
C -0.481 4.505 -2.727
B 1.590 0.019 -2.022
O 2.560 0.326 -2.919
H -3.394 0.052 2.505
O 1.412 2.655 -3.207
C 0.466 2.275 -2.334
O 2.338 -3.184 -0.786
H 0.072 -1.089 -0.231
H -2.368 1.529 0.184
H 3.336 -4.613 -1.917
H -0.351 -1.447 3.169
H -2.609 -1.310 3.308
H -1.406 0.291 4.820
H 3.212 -0.389 -3.001
H -2.289 3.681 -0.966
H -2.150 1.647 3.966
H 0.296 0.057 3.115
C -2.481 -0.253 3.018

Frequencies (harmonic, cm-1): 24, 25, 35, 52, 60, 76, 79, 91, 98, 114, 139, 146, 194, 198, 222, 229, 235, 243, 263, 285, 303, 325, 372, 377, 382, 411, 442, 458, 464, 473, 497, 520, 524, 576, 611, 623, 658, 680, 685, 689, 743, 758, 768, 791, 810, 816, 823, 832, 859, 954, 961, 972, 981, 995, 1035, 1064, 1094, 1129, 1140, 1166, 1178, 1190, 1208, 1230, 1236, 1240, 1270, 1284, 1302, 1306, 1317, 1355, 1362, 1364, 1389, 1390, 1411, 1416, 1440, 1457, 1488, 1494, 1500, 1500, 1508, 1512, 1518, 1526, 1577, 1634, 1665, 1666, 1776, 2274, 2920, 2985, 3047, 3067, 3075, 3089, 3124, 3131, 3163, 3194, 3199, 3240, 3392, 3571, 3626, 3660, 3681
Zero-point energy: 194.0 kcal/mol
Entropy at 298.15 K (vibrations below 60 cm^-1 counted as 60): 656.8 J/(mol K)
Rotational constants (GHz): 0.249, 0.226, 0.124